Electron affinities of radicals, computed (gas phase, 298.15 K, ±1.8 kJ/mol)

| radical | anion | electron affinity (kJ/mol) |
| --- | --- | --- |
| CC#CC=C[NH] | CC#CC=C[NH-] | 142.2 |
| CC#CC=C[O] | CC#CC=C[O-] | 188.1 |
| [CH2]C(=O)C=CC1CCC1 | [CH2-]C(=O)C=CC1CCC1 | 188.4 |
| CC#CC=CC[O] | CC#CC=CC[O-] | 208.2 |
| [CH2]C(=O)C=CBr | [CH2-]C(=O)C=CBr | 224.7 |
| [CH2]C(=O)C=CC(=O)OO | [CH2-]C(=O)C=CC(=O)OO | 261.0 |
| CC(=O)C=CC(=O)O[O] | CC(=O)C=CC(=O)O[O-] | 276.6 |